**Geometry (calculated, gas phase, Å, at the energy minimum)**

25
C12H12O
C -0.4850 -0.0781 0.1755
H 1.9350 -0.2053 1.3414
H -1.7649 -1.1395 4.4783
H -0.1968 1.9305 -4.1890
H 1.1962 1.2588 -5.0345
C -0.1900 -0.3811 1.5681
C -0.9522 -0.9344 3.7958
H -0.1733 0.2249 -4.6358
C 0.0908 0.4278 -1.8905
H -2.2533 -0.6280 2.1243
C 1.1285 -0.4097 2.0302
C 1.0930 0.7130 -2.9489
C 0.3637 -0.9613 4.2502
H 1.7298 1.5372 -2.6204
H -2.6384 -0.0968 -0.1542
C -1.6412 0.0346 -0.5345
C 1.3999 -0.6977 3.3621
H 0.5773 -1.1866 5.2852
C -1.2280 -0.6464 2.4675
C 0.4400 1.0519 -4.2805
C -1.2654 0.3639 -1.8749
O 0.5805 0.1612 -0.6466
H 1.7472 -0.1545 -3.0614
H 2.4246 -0.7154 3.7057
H -1.9179 0.5311 -2.7132

Structure: CCc1ccc(-c2ccccc2)o1